Conformers (calculated, isolated molecules, atoms numbered as in the SMILES, hydrogens last, ±0.004 eV):

C[C@H](CC#N)C(=O)OO:

conformer: shape | energy above the lowest (eV)
1: C1-C2-C3-C4 61°; C1-C2-C6-O7 86°; C2-C6-O8-O9 176°; C6-O8-O9-H16 2°; hydrogen bond O9-H···O7 1.86 Å | 0.000
2: C1-C2-C3-C4 175°; C1-C2-C6-O7 83°; C2-C6-O8-O9 176°; C6-O8-O9-H16 4°; hydrogen bond O9-H···O7 1.86 Å | 0.025
3: C1-C2-C3-C4 -61°; C1-C2-C6-O7 -12°; C2-C6-O8-O9 178°; C6-O8-O9-H16 1°; hydrogen bond O9-H···O7 1.85 Å | 0.056

COC(=O)/C=C/C(=O)CC(=O)O:

1: C1-O2-C3-O4 0°; O2-C3-C5-C6 -179°; C5-C6-C7-O8 2°; C6-C7-C9-C10 -172°; C7-C9-C10-O11 171°; hydrogen bond O12-H···O8 1.74 Å | 0.000
2: C1-O2-C3-O4 0°; O2-C3-C5-C6 -180°; C5-C6-C7-O8 -179°; C6-C7-C9-C10 -180°; C7-C9-C10-O11 180°; hydrogen bond O12-H···O8 1.73 Å | 0.005
3: C1-O2-C3-O4 1°; O2-C3-C5-C6 177°; C5-C6-C7-O8 1°; C6-C7-C9-C10 -64°; C7-C9-C10-O11 3° | 0.008
4: C1-O2-C3-O4 0°; O2-C3-C5-C6 180°; C5-C6-C7-O8 0°; C6-C7-C9-C10 -178°; C7-C9-C10-O11 -97° | 0.014
5: C1-O2-C3-O4 0°; O2-C3-C5-C6 -180°; C5-C6-C7-O8 -179°; C6-C7-C9-C10 178°; C7-C9-C10-O11 -96° | 0.017